# Reaction energies, computed (isolated molecules, 298.15 K, ±4 kJ/mol)

| reaction | heat of reaction (kJ/mol) |
| --- | --- |
| CP(C)c1cc(C#CC(F)F)nnc1C=O + ClCl (chlorine) → CP(C)c1cc(C#CC(F)(F)Cl)nnc1C=O + Cl (hydrogen chloride) | -112.3 |